**Electron affinities of radicals, calculated (gas phase, 298.15 K, machine-learned potential, ±2 kJ/mol)**

radical	anion	electron affinity (kJ/mol)
COC1CCN([S])C1	COC1CCN([S-])C1	128
C=COC(=O)[CH]C(C)C	C=COC(=O)[CH-]C(C)C	194
CC(C)c1nc([O])cs1	CC(C)c1nc([O-])cs1	207